**Enthalpies of isomers of C8H11NOSi (calculated, isolated molecules, 298.15 K, machine-learned potential, ±0.5 kcal/mol)**

isomer: relative enthalpy (kcal/mol)
- NC(=O)[SiH2]Cc1ccccc1: 0.0
- C[Si](C)(C)c1ccc(C#N)o1: 6.3
- Nc1ccc([SiH2]CC=O)cc1: 11.2
- CC(=O)[SiH2]Cc1ccncc1: 20.0
- [SiH3]/C=C/OCc1ccncc1: 41.9
- C[Si](C)(C)C#Cc1cnoc1: 50.7